Effects of one substituent, computed (gas phase, 298.15 K, ±0.02 eV)

**Bond dissociation enthalpy**

substituent	molecule	product	bond dissociation enthalpy (eV)
methoxycarbonyl	C#CCN(C)C(=O)CC(=O)OC	C#CC[N]C(=O)CC(=O)OC + [CH3]	3.865
tert-butyl	C#CCN(C)C(=O)CC(C)(C)C	C#CC[N]C(=O)CC(C)(C)C + [CH3]	3.874
cyclopropyl	C#CCN(C)C(=O)CC1CC1	C#CC[N]C(=O)CC1CC1 + [CH3]	3.874
ethyl	C#CCN(C)C(=O)CCC	C#CC[N]C(=O)CCC + [CH3]	3.891
dimethylphosphino	C#CCN(C)C(=O)CP(C)C	C#CC[N]C(=O)CP(C)C + [CH3]	3.891
mercapto	C#CCN(C)C(=O)CS	C#CC[N]C(=O)CS + [CH3]	3.901
amino	C#CCN(C)C(=O)CN	C#CC[N]C(=O)CN + [CH3]	3.902
methylthio	C#CCN(C)C(=O)CSC	C#CC[N]C(=O)CSC + [CH3]	3.906
acetyl	C#CCN(C)C(=O)CC(C)=O	C#CC[N]C(=O)CC(C)=O + [CH3]	3.919
nitro	C#CCN(C)C(=O)C[N+](=O)[O-]	C#CC[N]C(=O)C[N+](=O)[O-] + [CH3]	3.924
chloro	C#CCN(C)C(=O)CCl	C#CC[N]C(=O)CCl + [CH3]	3.928
methoxy	C#CCN(C)C(=O)COC	C#CC[N]C(=O)COC + [CH3]	3.942
chloromethyl	C#CCN(C)C(=O)CCCl	C#CC[N]C(=O)CCCl + [CH3]	3.945
hydroxymethyl	C#CCN(C)C(=O)CCO	C#CC[N]C(=O)CCO + [CH3]	3.961
cyano	C#CCN(C)C(=O)CC#N	C#CC[N]C(=O)CC#N + [CH3]	3.968
formyl	C#CCN(C)C(=O)CC=O	C#CC[N]C(=O)CC=O + [CH3]	3.970
methylsulfonyl	C#CCN(C)C(=O)CS(C)(=O)=O	C#CC[N]C(=O)CS(C)(=O)=O + [CH3]	3.970
dimethylamino	C#CCN(C)C(=O)CN(C)C	C#CC[N]C(=O)CN(C)C + [CH3]	3.972
carbamoyl	C#CCN(C)C(=O)CC(N)=O	C#CC[N]C(=O)CC(N)=O + [CH3]	3.981
acetamido	C#CCN(C)C(=O)CNC(C)=O	C#CC[N]C(=O)CNC(C)=O + [CH3]	3.993

substituent	molecule	product	bond dissociation enthalpy (eV)
trimethylsilyl	CC(=O)Oc1ccc([Si](C)(C)C)s1	CC(=O)Oc1[c]cc([Si](C)(C)C)s1 + [H]	5.021
methoxy	COc1ccc(OC(C)=O)s1	COc1c[c]c(OC(C)=O)s1 + [H]	5.023
dimethylamino	CC(=O)Oc1ccc(N(C)C)s1	CC(=O)Oc1[c]cc(N(C)C)s1 + [H]	5.026
ethyl	CCc1ccc(OC(C)=O)s1	CCc1c[c]c(OC(C)=O)s1 + [H]	5.033
chloro	CC(=O)Oc1ccc(Cl)s1	CC(=O)Oc1[c]cc(Cl)s1 + [H]	5.034
fluoro	CC(=O)Oc1ccc(F)s1	CC(=O)Oc1[c]cc(F)s1 + [H]	5.035
carbamoyl	CC(=O)Oc1ccc(C(N)=O)s1	CC(=O)Oc1[c]cc(C(N)=O)s1 + [H]	5.037
H	2-acetoxythiophene, CC(=O)Oc1cccs1	CC(=O)Oc1[c]ccs1 + [H]	5.040
acetoxy	CC(=O)Oc1ccc(OC(C)=O)s1	CC(=O)Oc1[c]cc(OC(C)=O)s1 + [H]	5.040
acetamido	CC(=O)Nc1ccc(OC(C)=O)s1	CC(=O)Nc1c[c]c(OC(C)=O)s1 + [H]	5.041
tert-butyl	CC(=O)Oc1ccc(C(C)(C)C)s1	CC(=O)Oc1[c]cc(C(C)(C)C)s1 + [H]	5.041
4-chlorophenyl	CC(=O)Oc1ccc(-c2ccc(Cl)cc2)s1	CC(=O)Oc1[c]cc(-c2ccc(Cl)cc2)s1 + [H]	5.041
4-pyridyl	CC(=O)Oc1ccc(-c2ccncc2)s1	CC(=O)Oc1[c]cc(-c2ccncc2)s1 + [H]	5.043
vinyl	C=Cc1ccc(OC(C)=O)s1	C=Cc1c[c]c(OC(C)=O)s1 + [H]	5.044
ethynyl	C#Cc1ccc(OC(C)=O)s1	C#Cc1c[c]c(OC(C)=O)s1 + [H]	5.046
cyanomethyl	CC(=O)Oc1ccc(CC#N)s1	CC(=O)Oc1[c]cc(CC#N)s1 + [H]	5.051
oxiranyl	CC(=O)Oc1ccc(C2CO2)s1	CC(=O)Oc1[c]cc(C2CO2)s1 + [H]	5.053
cyano	CC(=O)Oc1ccc(C#N)s1	CC(=O)Oc1[c]cc(C#N)s1 + [H]	5.063

**Deprotonation enthalpy**

substituent	molecule	product	deprotonation enthalpy (eV)
carboxy	O=C(O)CNC(=O)CCO	O=C(O)CNC(=O)[CH-]CO	15.118
methylsulfonyl	CS(=O)(=O)CNC(=O)CCO	CS(=O)(=O)CNC(=O)[CH-]CO	15.350
nitro	O=C(CCO)NC[N+](=O)[O-]	O=C([CH-]CO)NC[N+](=O)[O-]	15.431
chloro	O=C(CCO)NCCl	O=C([CH-]CO)NCCl	15.497
cyano	N#CCNC(=O)CCO	N#CCNC(=O)[CH-]CO	15.511
hydroxy	O=C(CCO)NCO	O=C([CH-]CO)NCO	15.576
fluoro	O=C(CCO)NCF	O=C([CH-]CO)NCF	15.652
mercapto	O=C(CCO)NCS	O=C([CH-]CO)NCS	15.659
trifluoromethyl	O=C(CCO)NCC(F)(F)F	O=C([CH-]CO)NCC(F)(F)F	15.676
acetoxy	CC(=O)OCNC(=O)CCO	CC(=O)OCNC(=O)[CH-]CO	15.703
methoxy	COCNC(=O)CCO	COCNC(=O)[CH-]CO	15.779
ethynyl	C#CCNC(=O)CCO	C#CCNC(=O)[CH-]CO	15.826
amino	NCNC(=O)CCO	NCNC(=O)[CH-]CO	15.848
formyl	O=CCNC(=O)CCO	O=CCNC(=O)[CH-]CO	15.858
aminomethyl	NCCNC(=O)CCO	NCCNC(=O)[CH-]CO	15.928
methoxycarbonyl	COC(=O)CNC(=O)CCO	COC(=O)CNC(=O)[CH-]CO	15.943
isopropyl	CC(C)CNC(=O)CCO	CC(C)CNC(=O)[CH-]CO	15.971
ethyl	CCCNC(=O)CCO	CCCNC(=O)[CH-]CO	16.012
H	CNC(=O)CCO	CNC(=O)[CH-]CO	16.023
methyl	CCNC(=O)CCO	CCNC(=O)[CH-]CO	16.027